# Computed geometry (gas phase, Å, at the energy minimum)

## N#C[C@]12CCC[C@]1(O)NCC2, C8H12N2O

Rotational constants (GHz): 1.490, 1.372, 1.029

23
N#C[C@]12CCC[C@]1(O)NCC2 C8H12N2O
N 1.314 -2.404 -0.998
C 1.046 -1.409 -0.471
C 0.717 -0.132 0.179
C 0.526 -0.367 1.677
C -0.880 -1.047 1.738
C -1.573 -0.826 0.358
C -0.711 0.264 -0.245
O -0.973 1.489 0.433
N -0.642 0.557 -1.652
C 0.714 1.163 -1.838
C 1.517 0.970 -0.513
H 1.304 -0.986 2.116
H 0.510 0.595 2.183
H -1.470 -0.610 2.540
H -0.785 -2.111 1.943
H -2.609 -0.514 0.455
H -1.534 -1.731 -0.247
H -1.623 1.938 -0.115
H -0.711 -0.300 -2.184
H 1.209 0.674 -2.675
H 0.618 2.219 -2.073
H 1.487 1.871 0.093
H 2.552 0.697 -0.702

## N#C[C@]12CCC[C@@]1(O)NCC2, C8H12N2O

Rotational constants (GHz): 1.391, 1.231, 1.069

23
N#C[C@]12CCC[C@@]1(O)NCC2 C8H12N2O
N 2.907 1.380 0.551
C 1.843 1.066 0.219
C 0.491 0.650 -0.138
C -0.560 1.553 0.550
C -1.641 0.587 1.042
C -0.834 -0.614 1.518
C 0.198 -0.805 0.414
O 1.348 -1.524 0.816
N -0.368 -1.466 -0.735
C 0.368 -0.987 -1.904
C 0.326 0.515 -1.671
H -0.106 2.055 1.405
H -0.929 2.320 -0.129
H -2.260 1.027 1.820
H -2.288 0.285 0.218
H -0.319 -0.380 2.453
H -1.421 -1.519 1.664
H 1.858 -1.006 1.445
H -0.314 -2.469 -0.613
H -0.136 -1.284 -2.822
H 1.401 -1.348 -1.932
H 1.089 1.063 -2.220
H -0.653 0.901 -1.949